# Tautomers (computed, isolated molecules, 298.15 K, ±1.9 kJ/mol)

tautomer A	tautomer B	ΔH (A to B) (kJ/mol)	ΔG (A to B) (kJ/mol)
C[Si](C)(C)C(N[SiH3])C(=O)O	C[Si](C)(C)C(N[SiH3])=C(O)O	79.1	81.7